**Calculated molecules in contact (isolated molecules, best geometry found, against the relaxed molecules far apart, machine-learned potential, ±0.4 kJ/mol)**

pair: binding energy (kJ/mol)
C#C with FF: 4
C#CC(F)F with CF: 13
C#CC#[N+][O-] with C=O: 16
N#CC/C=N/N with S: 18
N#CCC=O with CS: 22
CC(=O)[O-] with CCCC: 37
O=c1cccc[nH]1 with OO: 60
O=C(O)NCCl with OC=O: 70